**Computed bond strengths of NC(=O)c1ccc(S)o1 (isolated molecules, 298.15 K, some bonds left out, from a machine-learned potential, ±0.02 eV)**

bond,radicals formed,bond dissociation enthalpy (eV)
S-H,NC(=O)c1ccc([S])o1 + hydrogen atom ([H]),3.091
C-S,NC(=O)c1cc[c]o1 + sulfanyl radical ([SH]),4.038
C-C,N[C]=O + Sc1cc[c]o1,4.684
C-H,NC(=O)c1c[c]c(S)o1 + hydrogen atom ([H]),5.162
C-H,NC(=O)c1[c]cc(S)o1 + hydrogen atom ([H]),5.192